Enthalpies of isomers (calculated, isolated molecules, 298.15 K):

**C13H13FN2O2S (±0.04 eV)**

isomer: relative enthalpy (eV)
CSc1cc(Oc2nonc2F)cc2c1CCCC2: 2.919
Cn1ccc(S(=O)(=O)c2cc(F)c3c(c2)CCN3)c1: 0.917
O=C(Nc1c[nH]c(S)c1)c1ccc(CCO)c(F)c1: 0.000

**C17H30N2 (±0.013 eV)**

C1CC[C@@]2(N[C@@H]3CCC[C@H]4CNC[C@@H]43)CCC[C@H]2C1: 0.282
C1CC[C@@]2(N[C@@H]3CCC[C@H]4CNC[C@H]43)CCC[C@H]2C1: 0.091
C1CC[C@@]2(N[C@@H]3CCC[C@@H]4CNC[C@H]43)CCC[C@H]2C1: 0.025
C1CC[C@@]2(N[C@@H]3CCC[C@@H]4CNC[C@@H]43)CCC[C@H]2C1: 0.000

**C12H15NO3S (±0.03 eV)**

C[S@@](=O)[C@H]1CC[C@@H](c2ccc([N+](=O)[O-])cc2)C1: 1.033
C=C[C@@H](OC/C=C/c1ccncc1)S(C)(=O)=O: 0.000

**C9H11NO2 (±0.01 eV)**

C=C[C@@H](C#N)OC/C=C\[C@H]1CO1: 0.081
C=C[C@@H](C#N)OC/C=C\[C@@H]1CO1: 0.035
C=C[C@@H](C#N)OC/C=C/[C@@H]1CO1: 0.007
C=C[C@@H](C#N)OC/C=C/[C@H]1CO1: 0.000